Enthalpies of homolysis, calculated (gas phase, 298.15 K, some bonds left out, ±0.5 kcal/mol)

CC(C)(C)N1CC1CF

| bond | radicals formed | enthalpy of homolysis (kcal/mol) |
| --- | --- | --- |
| C-F | [CH2]C1CN1C(C)(C)C + fluorine atom ([F]) | 110.4 |
| C-H | CC(C)(C)N1C[C]1CF + hydrogen atom ([H]) | 103.6 |
| C-H | CC(C)(C)N1[CH]C1CF + hydrogen atom ([H]) | 103.5 |
| C-H | [CH2]C(C)(C)N1CC1CF + hydrogen atom ([H]) | 101.4 |
| C-H | CC(C)(C)N1CC1[CH]F + hydrogen atom ([H]) | 98.7 |
| C-C | CC(C)(C)N1[CH]C1 + [CH2]F | 96.5 |
| C-C | methyl radical ([CH3]) + C[C](C)N1CC1CF | 82.3 |
| C-N | tert-butyl radical (C[C](C)C) + FCC1C[N]1 | 78.8 |

C=CCOCS(C)=O

| bond | radicals formed | enthalpy of homolysis (kcal/mol) |
| --- | --- | --- |
| C-H | [CH]=CCOCS(C)=O + hydrogen atom ([H]) | 111.0 |
| C-H | C=[C]COCS(C)=O + hydrogen atom ([H]) | 109.7 |
| C-H | [CH2]S(=O)COCC=C + hydrogen atom ([H]) | 100.8 |
| C-C | vinyl radical ([CH]=C) + [CH2]OCS(C)=O | 98.1 |
| C-H | C=CCO[CH]S(C)=O + hydrogen atom ([H]) | 95.8 |
| C-O | C=CC[O] + [CH2]S(C)=O | 84.4 |
| C-H | C=C[CH]OCS(C)=O + hydrogen atom ([H]) | 81.7 |
| C-S | C=CCOC[S]=O + methyl radical ([CH3]) | 54.7 |
| C-S | [CH2]OCC=C + C[S]=O | 49.6 |

CC#CCCC(=O)O

| bond | radicals formed | enthalpy of homolysis (kcal/mol) |
| --- | --- | --- |
| C-C | methyl radical ([CH3]) + [C]#CCCC(=O)O | 125.5 |
| C-C | [C]#CC + [CH2]CC(=O)O | 124.2 |
| O-H | CC#CCCC([O])=O + hydrogen atom ([H]) | 110.2 |
| C-O | CC#CCC[C]=O + hydroxyl radical ([OH]) | 109.4 |
| C-H | CC#CC[CH]C(=O)O + hydrogen atom ([H]) | 95.1 |
| C-C | [CH2]CC#CC + O=[C]O | 93.8 |
| C-H | [CH2]C#CCCC(=O)O + hydrogen atom ([H]) | 91.0 |
| C-H | CC#C[CH]CC(=O)O + hydrogen atom ([H]) | 89.2 |
| C-C | [CH2]C#CC + [CH2]C(=O)O | 74.7 |

C#CC1CC(c2ccccc2)CCC1=O

| bond | radicals formed | enthalpy of homolysis (kcal/mol) |
| --- | --- | --- |
| C-H | [C]#CC1CC(c2ccccc2)CCC1=O + hydrogen atom ([H]) | 133.2 |
| C-C | [C]#C + O=C1[CH]CC(c2ccccc2)CC1 | 115.0 |
| C-H | C#CC1CC(c2cc[c]cc2)CCC1=O + hydrogen atom ([H]) | 113.0 |
| C-H | C#CC1CC(c2c[c]ccc2)CCC1=O + hydrogen atom ([H]) | 112.5 |
| C-H | C#CC1CC(c2[c]cccc2)CCC1=O + hydrogen atom ([H]) | 111.8 |
| C-C | C#CC1C[CH]CCC1=O + phenyl radical ([c]1ccccc1) | 102.4 |
| C-H | C#CC1[CH]C(c2ccccc2)CCC1=O + hydrogen atom ([H]) | 100.1 |
| C-H | C#CC1CC(c2ccccc2)[CH]CC1=O + hydrogen atom ([H]) | 98.7 |
| C-H | C#CC1CC(c2ccccc2)C[CH]C1=O + hydrogen atom ([H]) | 92.1 |
| C-H | C#CC1C[C](c2ccccc2)CCC1=O + hydrogen atom ([H]) | 88.8 |
| C-H | C#C[C]1CC(c2ccccc2)CCC1=O + hydrogen atom ([H]) | 83.2 |